Bond lengths and angles (calculated, isolated molecules, atoms numbered as in the SMILES, hydrogens last)

CC(=O)O/C=C\C=C/C=O

| bond | length (Å) |
| --- | --- |
| C1-C2 | 1.495 |
| C2=O3 | 1.197 |
| C2-O4 | 1.372 |
| O4-C5 | 1.372 |
| C5=C6 | 1.338 |
| C6-C7 | 1.448 |
| C7=C8 | 1.349 |
| C8-C9 | 1.464 |
| C9=O10 | 1.214 |

| angle | value (degrees) |
| --- | --- |
| C1-C2-O3 | 126.7 |
| C1-C2-O4 | 110.0 |
| O3-C2-O4 | 123.3 |
| C2-O4-C5 | 116.8 |
| O4-C5-C6 | 120.4 |
| C5-C6-C7 | 123.6 |
| C6-C7-C8 | 126.5 |
| C7-C8-C9 | 124.8 |
| C8-C9-O10 | 122.8 |

CC(=O)O/C=C/C=C\CCO

| bond | length (Å) |
| --- | --- |
| C1-C2 | 1.496 |
| C2=O3 | 1.199 |
| C2-O4 | 1.363 |
| O4-C5 | 1.378 |
| C5=C6 | 1.335 |
| C6-C7 | 1.450 |
| C7=C8 | 1.342 |
| C8-C9 | 1.496 |
| C9-C10 | 1.517 |
| C10-O11 | 1.421 |

| angle | value (degrees) |
| --- | --- |
| C1-C2-O3 | 126.3 |
| C1-C2-O4 | 110.1 |
| O3-C2-O4 | 123.7 |
| C2-O4-C5 | 117.0 |
| O4-C5-C6 | 119.4 |
| C5-C6-C7 | 121.3 |
| C6-C7-C8 | 126.0 |
| C7-C8-C9 | 126.5 |
| C8-C9-C10 | 111.2 |
| C9-C10-O11 | 107.6 |

CC(=O)O/C=C\C=C\CCO

| bond | length (Å) |
| --- | --- |
| C1-C2 | 1.496 |
| C2=O3 | 1.199 |
| C2-O4 | 1.364 |
| O4-C5 | 1.380 |
| C5=C6 | 1.336 |
| C6-C7 | 1.451 |
| C7=C8 | 1.341 |
| C8-C9 | 1.501 |
| C9-C10 | 1.517 |
| C10-O11 | 1.418 |

| angle | value (degrees) |
| --- | --- |
| C1-C2-O3 | 126.3 |
| C1-C2-O4 | 110.0 |
| O3-C2-O4 | 123.6 |
| C2-O4-C5 | 117.1 |
| O4-C5-C6 | 119.7 |
| C5-C6-C7 | 124.9 |
| C6-C7-C8 | 122.8 |
| C7-C8-C9 | 126.1 |
| C8-C9-C10 | 114.8 |
| C9-C10-O11 | 112.6 |

CC(=O)O/C=C/C=C\CO

| bond | length (Å) |
| --- | --- |
| C1-C2 | 1.496 |
| C2=O3 | 1.199 |
| C2-O4 | 1.365 |
| O4-C5 | 1.376 |
| C5=C6 | 1.335 |
| C6-C7 | 1.451 |
| C7=C8 | 1.343 |
| C8-C9 | 1.494 |
| C9-O10 | 1.425 |

| angle | value (degrees) |
| --- | --- |
| C1-C2-O3 | 126.4 |
| C1-C2-O4 | 110.1 |
| O3-C2-O4 | 123.6 |
| C2-O4-C5 | 117.0 |
| O4-C5-C6 | 119.4 |
| C5-C6-C7 | 120.9 |
| C6-C7-C8 | 126.6 |
| C7-C8-C9 | 126.3 |
| C8-C9-O10 | 111.4 |